**Isomers (calculated, gas phase, 298.15 K)**

**C7H11N3O (±0.009 eV)**

isomer: relative enthalpy (eV)
[N-]=[N+]=N[C@@H]1CCC[C@@H](C=O)C1: 0.000
[N-]=[N+]=N[C@@H]1CCC[C@H](C=O)C1: 0.013

**C10H16ClNO2 (±0.03 eV)**

C[C@@]12C[C@@H](C(=O)O)C[C@@H]1NCC[C@@H]2Cl: 0.000
C=C[C@@H]1NC[C@@H](C)C[C@@]1(Cl)C(=O)OC: 1.333
C=C[C@@H]1COCC[C@@H](Cl)[C@@H]1NC(C)=O: 1.335

**C12H11FO2 (±0.011 eV)**

C=C/C=C(\CO)C(=O)c1ccc(F)cc1: 0.000
C=C/C=C(/CO)C(=O)c1ccc(F)cc1: 0.051

**C12H12N2O2 (±0.011 eV)**

C#CC/C(Cc1ccc([N+](=O)[O-])cc1)=N\C: 0.000
C#CC/C(Cc1ccc([N+](=O)[O-])cc1)=N/C: 0.005

**C12H20O2 (±0.01 eV)**

CC[C@@]12CCCC[C@@H](C(=O)OC)[C@@H]1C2: 0.000
CC[C@@]12CCCC[C@H](C(=O)OC)[C@@H]1C2: 0.108
CC[C@@]12CCCC[C@H](C(=O)OC)[C@H]1C2: 0.586
CC[C@@]12CCCC[C@@H](C(=O)OC)[C@H]1C2: 0.637

**C11H15BrO (±0.02 eV)**

Cc1ccc(CC[C@@H](Br)CO)cc1: 0.000
Cc1ccc(C[C@@H](Br)CCO)cc1: 0.007
OCC[C@@H](Br)CCc1ccccc1: 0.068
Cc1ccc([C@@H](Br)CCCO)cc1: 0.069
OC[C@@H](Br)CCCc1ccccc1: 0.089
COC[C@@H](Br)Cc1ccc(C)cc1: 0.440
COCC[C@@H](Br)c1ccc(C)cc1: 0.441
COCC[C@@H](Br)Cc1ccccc1: 0.504